Effects of one substituent, calculated (gas phase, 298.15 K, machine-learned potential, ±2 kJ/mol)

Bond dissociation enthalpy

| substituent | molecule | product | bond dissociation enthalpy (kJ/mol) |
| --- | --- | --- | --- |
| ethynyl | C#CC(C)CCS | C#C[C](C)CCS + [H] | 365 |
| acetyl | CC(=O)C(C)CCS | C[C](CCS)C(C)=O + [H] | 371 |
| carboxy | CC(CCS)C(=O)O | C[C](CCS)C(=O)O + [H] | 380 |
| amino | CC(N)CCS | C[C](N)CCS + [H] | 381 |
| cyano | CC(C#N)CCS | C[C](C#N)CCS + [H] | 381 |
| dimethylamino | CC(CCS)N(C)C | C[C](CCS)N(C)C + [H] | 386 |
| carbamoyl | CC(CCS)C(N)=O | C[C](CCS)C(N)=O + [H] | 387 |
| methylthio | CSC(C)CCS | CS[C](C)CCS + [H] | 388 |
| hydroxy | CC(O)CCS | C[C](O)CCS + [H] | 389 |
| nitro | CC(CCS)[N+](=O)[O-] | C[C](CCS)[N+](=O)[O-] + [H] | 396 |
| cyclopropyl | CC(CCS)C1CC1 | C[C](CCS)C1CC1 + [H] | 398 |
| methoxy | COC(C)CCS | CO[C](C)CCS + [H] | 399 |
| hydroxymethyl | CC(CO)CCS | C[C](CO)CCS + [H] | 400 |
| tert-butyl | CC(CCS)C(C)(C)C | C[C](CCS)C(C)(C)C + [H] | 402 |
| chloro | CC(Cl)CCS | C[C](Cl)CCS + [H] | 404 |
| methyl | CC(C)CCS | C[C](C)CCS + [H] | 404 |
| benzyl | CC(CCS)Cc1ccccc1 | C[C](CCS)Cc1ccccc1 + [H] | 405 |
| ethyl | CCC(C)CCS | CC[C](C)CCS + [H] | 405 |
| H | CCCCS | C[CH]CCS + [H] | 413 |
| acetoxy | CC(=O)OC(C)CCS | C[C](CCS)OC(C)=O + [H] | 417 |

Deprotonation enthalpy

| substituent | molecule | product | deprotonation enthalpy (kJ/mol) |
| --- | --- | --- | --- |
| cyano | C=CC(CO)OC(=O)CC#N | C=CC(CO)OC(=O)[CH-]C#N | 1398 |
| propynyl | C=CC(CO)OC(=O)CC#CC | C=CC(CO)OC(=O)[CH-]C#CC | 1441 |
| dihydroxyboryl | C=CC(CO)OC(=O)CB(O)O | C=CC(CO)OC(=O)[CH-]B(O)O | 1448 |
| bromo | C=CC(CO)OC(=O)CBr | C=CC(CO)OC(=O)[CH-]Br | 1458 |
| ethyl | C=CC(CO)OC(=O)CCC | C=CC(CO)OC(=O)[CH-]CC | 1499 |
| H | C=CC(CO)OC(C)=O | C=CC(CO)OC([CH2-])=O | 1506 |

Imine formation with methylamine with CN

| substituent | molecule | product | reaction enthalpy (kJ/mol) |
| --- | --- | --- | --- |
| cyano | N#Cc1cccc(C(=O)CS)c1 | CN=C(CS)c1cccc(C#N)c1 + O | -5 |
| bromo | O=C(CS)c1cccc(Br)c1 | CN=C(CS)c1cccc(Br)c1 + O | -3 |
| carbamoyl | NC(=O)c1cccc(C(=O)CS)c1 | CN=C(CS)c1cccc(C(N)=O)c1 + O | -3 |
| carboxy | O=C(O)c1cccc(C(=O)CS)c1 | CN=C(CS)c1cccc(C(=O)O)c1 + O | -3 |
| mercapto | O=C(CS)c1cccc(S)c1 | CN=C(CS)c1cccc(S)c1 + O | -3 |
| hydroxy | O=C(CS)c1cccc(O)c1 | CN=C(CS)c1cccc(O)c1 + O | -3 |
| fluoro | O=C(CS)c1cccc(F)c1 | CN=C(CS)c1cccc(F)c1 + O | -2 |
| methoxy | COc1cccc(C(=O)CS)c1 | CN=C(CS)c1cccc(OC)c1 + O | -2 |
| hydroxymethyl | O=C(CS)c1cccc(CO)c1 | CN=C(CS)c1cccc(CO)c1 + O | -2 |
| acetamido | CC(=O)Nc1cccc(C(=O)CS)c1 | CN=C(CS)c1cccc(NC(C)=O)c1 + O | -2 |
| acetoxy | CC(=O)Oc1cccc(C(=O)CS)c1 | CN=C(CS)c1cccc(OC(C)=O)c1 + O | -1 |
| isopropyl | CC(C)c1cccc(C(=O)CS)c1 | CN=C(CS)c1cccc(C(C)C)c1 + O | -1 |
| methoxycarbonyl | COC(=O)c1cccc(C(=O)CS)c1 | CN=C(CS)c1cccc(C(=O)OC)c1 + O | -1 |
| tert-butyl | CC(C)(C)c1cccc(C(=O)CS)c1 | CN=C(CS)c1cccc(C(C)(C)C)c1 + O | -1 |
| phenyl | O=C(CS)c1cccc(-c2ccccc2)c1 | CN=C(CS)c1cccc(-c2ccccc2)c1 + O | -1 |
| benzyl | O=C(CS)c1cccc(Cc2ccccc2)c1 | CN=C(CS)c1cccc(Cc2ccccc2)c1 + O | 0 |
| H | O=C(CS)c1ccccc1 | CN=C(CS)c1ccccc1 + O | 0 |
| aminomethyl | NCc1cccc(C(=O)CS)c1 | CN=C(CS)c1cccc(CN)c1 + O | 1 |
| amino | Nc1cccc(C(=O)CS)c1 | CN=C(CS)c1cccc(N)c1 + O | 2 |
| dimethylamino | CN(C)c1cccc(C(=O)CS)c1 | CN=C(CS)c1cccc(N(C)C)c1 + O | 3 |